Bond dissociation enthalpies, computed (isolated molecules, 298.15 K, machine-learned potential, ±2 kJ/mol)

Cc1ccc(CC(F)[SiH3])cc1:

| bond | radicals formed | bond dissociation enthalpy (kJ/mol) |
| --- | --- | --- |
| C-H | Cc1[c]cc(CC(F)[SiH3])cc1 + [H] | 471 |
| C-H | Cc1c[c]c(CC(F)[SiH3])cc1 + [H] | 470 |
| C-F | Cc1ccc(C[CH][SiH3])cc1 + [F] | 443 |
| C-C | [CH3] + FC([SiH3])Cc1cc[c]cc1 | 433 |
| C-C | Cc1cc[c]cc1 + [CH2]C(F)[SiH3] | 426 |
| C-H | Cc1ccc(C[C](F)[SiH3])cc1 + [H] | 389 |
| Si-H | Cc1ccc(CC(F)[SiH2])cc1 + [H] | 386 |
| C-H | [CH2]c1ccc(CC(F)[SiH3])cc1 + [H] | 374 |
| C-H | Cc1ccc([CH]C(F)[SiH3])cc1 + [H] | 366 |
| C-Si | Cc1ccc(C[CH]F)cc1 + [SiH3] | 338 |
| C-C | [CH2]c1ccc(C)cc1 + F[CH][SiH3] | 308 |

COC(C)OC:

| bond | radicals formed | bond dissociation enthalpy (kJ/mol) |
| --- | --- | --- |
| C-H | [CH2]C(OC)OC + [H] | 431 |
| C-H | [CH2]OC(C)OC + [H] | 402 |
| C-H | CO[C](C)OC + [H] | 402 |
| C-C | CO[CH]OC + [CH3] | 374 |
| C-O | C[O] + C[CH]OC | 371 |
| C-O | [CH3] + COC(C)[O] | 346 |

COP(C)(=O)OCC1CCC1:

| bond | radicals formed | bond dissociation enthalpy (kJ/mol) |
| --- | --- | --- |
| O-P | CO[P](C)=O + [O]CC1CCC1 | 460 |
| O-P | C[O] + C[P](=O)OCC1CCC1 | 459 |
| C-H | [CH2]P(=O)(OC)OCC1CCC1 + [H] | 433 |
| C-H | COP(C)(=O)OCC1[CH]CC1 + [H] | 419 |
| C-H | COP(C)(=O)OCC1C[CH]C1 + [H] | 419 |
| C-H | COP(C)(=O)OC[C]1CCC1 + [H] | 416 |
| C-H | [CH2]OP(C)(=O)OCC1CCC1 + [H] | 413 |
| C-H | COP(C)(=O)O[CH]C1CCC1 + [H] | 406 |
| C-P | CO[P](=O)OCC1CCC1 + [CH3] | 392 |
| C-O | COP(C)([O])=O + [CH2]C1CCC1 | 382 |
| C-C | [CH2]OP(C)(=O)OC + [CH]1CCC1 | 378 |
| C-O | [CH3] + CP([O])(=O)OCC1CCC1 | 373 |

Nc1ccc(CC(N)(O)C2CCC2)cc1:

| bond | radicals formed | bond dissociation enthalpy (kJ/mol) |
| --- | --- | --- |
| C-H | Nc1[c]cc(CC(N)(O)C2CCC2)cc1 + [H] | 473 |
| C-H | Nc1c[c]c(CC(N)(O)C2CCC2)cc1 + [H] | 470 |
| C-C | Nc1cc[c]cc1 + [CH2]C(N)(O)C1CCC1 | 443 |
| O-H | Nc1ccc(CC(N)([O])C2CCC2)cc1 + [H] | 438 |
| C-N | [NH2] + NC(O)(Cc1cc[c]cc1)C1CCC1 | 436 |
| N-H | [NH]C(O)(Cc1ccc(N)cc1)C1CCC1 + [H] | 424 |
| C-H | Nc1ccc(CC(N)(O)C2C[CH]C2)cc1 + [H] | 419 |
| C-H | Nc1ccc(CC(N)(O)[C]2CCC2)cc1 + [H] | 418 |
| C-H | Nc1ccc(CC(N)(O)C2[CH]CC2)cc1 + [H] | 416 |
| C-O | N[C](Cc1ccc(N)cc1)C1CCC1 + [OH] | 397 |
| C-H | Nc1ccc([CH]C(N)(O)C2CCC2)cc1 + [H] | 382 |
| N-H | [NH]c1ccc(CC(N)(O)C2CCC2)cc1 + [H] | 378 |
| C-N | Nc1ccc(C[C](O)C2CCC2)cc1 + [NH2] | 367 |
| C-C | N[C](O)Cc1ccc(N)cc1 + [CH]1CCC1 | 364 |
| C-C | [CH2]c1ccc(N)cc1 + N[C](O)C1CCC1 | 311 |

COCC(=O)CCC=O:

| bond | radicals formed | bond dissociation enthalpy (kJ/mol) |
| --- | --- | --- |
| C-H | [CH2]OCC(=O)CCC=O + [H] | 405 |
| C-H | COCC(=O)[CH]CC=O + [H] | 389 |
| C-H | COCC(=O)C[CH]C=O + [H] | 386 |
| C-H | COCC(=O)CC[C]=O + [H] | 377 |
| C-C | COC[C]=O + [CH2]CC=O | 357 |
| C-C | [CH2]CC(=O)COC + [CH]=O | 355 |
| C-H | CO[CH]C(=O)CCC=O + [H] | 353 |
| C-O | [CH3] + [O]CC(=O)CCC=O | 346 |
| C-C | [CH2]OC + O=[C]CCC=O | 337 |
| C-O | C[O] + [CH2]C(=O)CCC=O | 329 |
| C-C | [CH2]C(=O)COC + [CH2]C=O | 326 |

CC(C)(C)N1CCC(S(C)(=O)=O)CC1:

| bond | radicals formed | bond dissociation enthalpy (kJ/mol) |
| --- | --- | --- |
| C-H | [CH2]S(=O)(=O)C1CCN(C(C)(C)C)CC1 + [H] | 437 |
| C-H | [CH2]C(C)(C)N1CCC(S(C)(=O)=O)CC1 + [H] | 423 |
| C-H | CC(C)(C)N1C[CH]C(S(C)(=O)=O)CC1 + [H] | 419 |
| C-H | CC(C)(C)N1CC[C](S(C)(=O)=O)CC1 + [H] | 407 |
| C-H | CC(C)(C)N1[CH]CC(S(C)(=O)=O)CC1 + [H] | 382 |
| C-C | [CH3] + C[C](C)N1CCC(S(C)(=O)=O)CC1 | 340 |
| C-N | C[C](C)C + CS(=O)(=O)C1CC[N]CC1 | 322 |
| C-S | CC(C)(C)N1CC[CH]CC1 + C[S](=O)=O | 304 |
| C-S | CC(C)(C)N1CCC([S](=O)=O)CC1 + [CH3] | 297 |

C=CCCCCS(C)(=O)=O:

| bond | radicals formed | bond dissociation enthalpy (kJ/mol) |
| --- | --- | --- |
| C-H | [CH]=CCCCCS(C)(=O)=O + [H] | 465 |
| C-H | C=[C]CCCCS(C)(=O)=O + [H] | 451 |
| C-H | [CH2]S(=O)(=O)CCCCC=C + [H] | 436 |
| C-C | [CH]=C + [CH2]CCCS(C)(=O)=O | 422 |
| C-H | C=CCCC[CH]S(C)(=O)=O + [H] | 418 |
| C-H | C=CC[CH]CCS(C)(=O)=O + [H] | 416 |
| C-H | C=CCC[CH]CS(C)(=O)=O + [H] | 411 |
| C-C | [CH2]CCC=C + [CH2]S(C)(=O)=O | 389 |
| C-C | [CH2]CC=C + [CH2]CS(C)(=O)=O | 372 |
| C-H | C=C[CH]CCCS(C)(=O)=O + [H] | 354 |
| C-C | [CH2]C=C + [CH2]CCS(C)(=O)=O | 315 |
| C-S | [CH2]CCCC=C + C[S](=O)=O | 304 |
| C-S | C=CCCCC[S](=O)=O + [CH3] | 299 |